Geometry and vibrations of CC[C@@H](CN)[C@]12CC[C@H]1COCN2, C10H20N2O (calculated, isolated molecules, Å, at the energy minimum):

Frequencies (harmonic, cm-1): 56, 84, 114, 139, 144, 168, 205, 237, 259, 287, 297, 322, 340, 375, 392, 429, 493, 554, 589, 660, 702, 731, 780, 795, 804, 851, 870, 916, 920, 941, 951, 959, 995, 1024, 1035, 1049, 1054, 1077, 1082, 1113, 1133, 1144, 1151, 1175, 1202, 1204, 1225, 1245, 1256, 1268, 1282, 1290, 1302, 1329, 1342, 1348, 1363, 1377, 1397, 1404, 1419, 1422, 1424, 1475, 1492, 1500, 1504, 1509, 1512, 1519, 1525, 1554, 1658, 2976, 2988, 2994, 3009, 3030, 3048, 3049, 3054, 3062, 3073, 3079, 3098, 3103, 3112, 3116, 3122, 3130, 3507, 3517, 3592
Zero-point energy: 792 kJ/mol
Entropy at 298.15 K (vibrations below 60 cm^-1 counted as 60): 466.9 J/(mol K)
Rotational constants (GHz): 1.114, 0.642, 0.593

33
C10H20N2O
C 1.218 1.493 2.558
C 0.336 1.081 1.385
C 0.879 -0.126 0.620
C 1.030 -1.366 1.510
N -0.183 -1.632 2.294
C 0.085 -0.418 -0.654
C 0.818 -1.271 -1.726
C 0.287 -0.304 -2.805
C 0.041 0.743 -1.697
C -1.205 1.628 -1.732
O -2.190 1.203 -0.803
C -2.351 -0.203 -0.907
N -1.251 -0.954 -0.374
H 0.828 2.385 3.046
H 1.287 0.710 3.315
H 2.234 1.711 2.224
H 0.249 1.920 0.693
H -0.681 0.878 1.726
H 1.890 0.131 0.283
H 1.210 -2.233 0.874
H 1.916 -1.246 2.143
H -0.251 -0.984 3.068
H -0.140 -2.558 2.697
H 1.903 -1.205 -1.624
H 0.511 -2.312 -1.788
H 0.959 -0.026 -3.615
H -0.651 -0.659 -3.231
H 0.937 1.354 -1.571
H -0.975 2.659 -1.470
H -1.632 1.621 -2.743
H -2.507 -0.447 -1.965
H -3.250 -0.461 -0.353
H -1.353 -1.110 0.620